# Geometry, calculated (gas phase, Å, at the energy minimum)

## N#C/C=C\C=N\N, C4H5N3

Rotational constants (GHz): 6.767, 1.311, 1.099

12
N#C/C=C\C=N\N C4H5N3
C -0.1440 -0.4113 0.0346
C 0.0687 0.6800 0.9528
H -0.4879 -3.4691 0.0226
H 0.5147 2.7191 1.3101
H -0.0228 0.4450 2.0040
N 0.6181 2.6029 -1.9082
N -0.6666 -2.5656 -0.3791
H -0.0850 -0.2266 -1.0393
C 0.5034 2.3091 -0.7926
H -0.2591 -2.4467 -1.2986
N -0.4055 -1.5759 0.5140
C 0.3659 1.9392 0.5797

## N#C/C=C/C=N\O, C4H4N2O

Rotational constants (GHz): 10.674, 1.094, 0.992

11
N#C/C=C/C=N\O C4H4N2O
H 0.6837 0.4375 -0.8505
H -0.7865 0.9636 1.8010
N -0.3259 -2.0922 -0.6592
C -0.1731 1.1678 0.9337
C 0.3585 2.4879 0.8290
H -1.1020 -1.3405 1.0098
C -0.4853 -1.1096 0.1511
H 0.5051 -2.5588 -2.2477
C 0.0706 0.2224 0.0111
N 0.7822 3.5644 0.7659
O 0.4727 -1.7426 -1.7442